**Isomers (calculated, gas phase, 298.15 K, ±0.9 kJ/mol)**

C13H15NO2:

| isomer | enthalpy above the lowest of these (kJ/mol) |
| --- | --- |
| Cc1ccc([C@@H]2C=CCC[C@H]2[N+](=O)[O-])cc1 | 0.0 |
| Cc1ccc([C@@H]2C=CCC[C@@H]2[N+](=O)[O-])cc1 | 3.3 |

C4H6N2O:

| isomer | enthalpy above the lowest of these (kJ/mol) |
| --- | --- |
| N#CC[C@@H]1C[N@@]1O | 0.0 |
| N#CC[C@@H]1C[N@]1O | 4.8 |

C13H14:

| isomer | enthalpy above the lowest of these (kJ/mol) |
| --- | --- |
| C#CCc1cccc(/C=C/CC)c1 | 0.0 |
| C#CCc1cccc(/C=C\CC)c1 | 5.5 |

C7H8S2:

| isomer | enthalpy above the lowest of these (kJ/mol) |
| --- | --- |
| CS/C=C/c1cccs1 | 0.0 |
| CS/C=C\c1cccs1 | 0.4 |